# Bond lengths and angles (computed, isolated molecules, atoms numbered as in the SMILES, hydrogens last)

## CSc1ccc2ccc(N)cc2n1

| bond | length (Å) |
| --- | --- |
| C1-S2 | 1.795 |
| S2-C3 | 1.756 |
| C3:C4 | 1.424 |
| C4:C5 | 1.363 |
| C5:C6 | 1.415 |
| C6:C7 | 1.412 |
| C7:C8 | 1.369 |
| C8:C9 | 1.417 |
| C9-N10 | 1.393 |
| C9:C11 | 1.379 |
| C11:C12 | 1.408 |
| C12:N13 | 1.369 |
| N13:C3 | 1.309 |
| C12:C6 | 1.415 |
| C1-H14 | 1.087 |
| C1-H15 | 1.085 |
| C1-H16 | 1.085 |
| C4-H17 | 1.080 |
| C5-H18 | 1.082 |
| C7-H19 | 1.082 |
| C8-H20 | 1.082 |
| N10-H21 | 1.006 |
| N10-H22 | 1.006 |
| C11-H23 | 1.082 |

| angle | value (degrees) |
| --- | --- |
| C1-S2-C3 | 100.8 |
| S2-C3-C4 | 115.9 |
| S2-C3-N13 | 119.7 |
| C4-C3-N13 | 124.4 |
| C3-C4-C5 | 118.2 |
| C4-C5-C6 | 119.6 |
| C5-C6-C7 | 123.3 |
| C5-C6-C12 | 117.9 |
| C7-C6-C12 | 118.8 |
| C6-C7-C8 | 120.8 |
| C7-C8-C9 | 120.5 |
| C8-C9-N10 | 119.0 |
| C8-C9-C11 | 119.6 |
| N10-C9-C11 | 121.4 |

## Cc1ccc(C2=CCC[C@@H]2[S@@](C)=O)cc1

| bond | length (Å) |
| --- | --- |
| C1-C2 | 1.502 |
| C2:C3 | 1.396 |
| C3:C4 | 1.386 |
| C4:C5 | 1.400 |
| C5-C6 | 1.470 |
| C6=C7 | 1.343 |
| C7-C8 | 1.500 |
| C8-C9 | 1.542 |
| C9-C10 | 1.536 |
| C10-S11 | 1.841 |
| S11-C12 | 1.796 |
| S11=O13 | 1.486 |
| C5:C14 | 1.397 |
| C14:C15 | 1.390 |
| C15:C2 | 1.392 |
| C10-C6 | 1.507 |
| C1-H16 | 1.088 |
| C1-H17 | 1.089 |
| C1-H18 | 1.091 |
| C3-H19 | 1.082 |
| C4-H20 | 1.081 |
| C7-H21 | 1.081 |
| C8-H22 | 1.093 |
| C8-H23 | 1.090 |
| C9-H24 | 1.090 |
| C9-H25 | 1.088 |
| C10-H26 | 1.091 |
| C12-H27 | 1.088 |
| C12-H28 | 1.087 |
| C12-H29 | 1.088 |
| C14-H30 | 1.081 |
| C15-H31 | 1.082 |

| angle | value (degrees) |
| --- | --- |
| C1-C2-C3 | 121.0 |
| C1-C2-C15 | 121.1 |
| C3-C2-C15 | 117.9 |
| C2-C3-C4 | 121.2 |
| C3-C4-C5 | 121.0 |
| C4-C5-C6 | 121.1 |
| C4-C5-C14 | 117.7 |
| C6-C5-C14 | 121.1 |
| C5-C6-C7 | 127.0 |
| C5-C6-C10 | 122.7 |
| C7-C6-C10 | 110.2 |
| C6-C7-C8 | 113.3 |
| C7-C8-C9 | 103.8 |
| C8-C9-C10 | 105.9 |

## Cc1ccc(C2=CCC[C@@H]2[S@](C)=O)cc1

| bond | length (Å) |
| --- | --- |
| C1-C2 | 1.502 |
| C2:C3 | 1.395 |
| C3:C4 | 1.389 |
| C4:C5 | 1.398 |
| C5-C6 | 1.471 |
| C6=C7 | 1.343 |
| C7-C8 | 1.503 |
| C8-C9 | 1.537 |
| C9-C10 | 1.533 |
| C10-S11 | 1.836 |
| S11-C12 | 1.794 |
| S11=O13 | 1.484 |
| C5:C14 | 1.397 |
| C14:C15 | 1.389 |
| C15:C2 | 1.394 |
| C10-C6 | 1.511 |
| C1-H16 | 1.088 |
| C1-H17 | 1.089 |
| C1-H18 | 1.091 |
| C3-H19 | 1.082 |
| C4-H20 | 1.082 |
| C7-H21 | 1.081 |
| C8-H22 | 1.089 |
| C8-H23 | 1.093 |
| C9-H24 | 1.090 |
| C9-H25 | 1.088 |
| C10-H26 | 1.091 |
| C12-H27 | 1.087 |
| C12-H28 | 1.089 |
| C12-H29 | 1.088 |
| C14-H30 | 1.082 |
| C15-H31 | 1.082 |

| angle | value (degrees) |
| --- | --- |
| C1-C2-C3 | 121.0 |
| C1-C2-C15 | 121.0 |
| C3-C2-C15 | 118.0 |
| C2-C3-C4 | 121.1 |
| C3-C4-C5 | 120.9 |
| C4-C5-C6 | 121.0 |
| C4-C5-C14 | 118.0 |
| C6-C5-C14 | 121.0 |
| C5-C6-C7 | 126.1 |
| C5-C6-C10 | 124.2 |
| C7-C6-C10 | 109.7 |
| C6-C7-C8 | 112.4 |
| C7-C8-C9 | 102.5 |
| C8-C9-C10 | 104.4 |

## O/C(=C/c1ccco1)CC1CC1

| bond | length (Å) |
| --- | --- |
| O1-C2 | 1.368 |
| C2=C3 | 1.344 |
| C3-C4 | 1.444 |
| C4:C5 | 1.365 |
| C5:C6 | 1.429 |
| C6:C7 | 1.353 |
| C7:O8 | 1.364 |
| C2-C9 | 1.493 |
| C9-C10 | 1.512 |
| C10-C11 | 1.500 |
| C11-C12 | 1.507 |
| O8:C4 | 1.365 |
| C12-C10 | 1.500 |
| O1-H13 | 0.961 |
| C3-H14 | 1.085 |
| C5-H15 | 1.076 |
| C6-H16 | 1.075 |
| C7-H17 | 1.074 |
| C9-H18 | 1.092 |
| C9-H19 | 1.086 |
| C10-H20 | 1.081 |
| C11-H21 | 1.080 |
| C11-H22 | 1.079 |
| C12-H23 | 1.079 |
| C12-H24 | 1.080 |

| angle | value (degrees) |
| --- | --- |
| O1-C2-C3 | 121.2 |
| O1-C2-C9 | 110.2 |
| C3-C2-C9 | 128.6 |
| C2-C3-C4 | 129.5 |
| C3-C4-C5 | 129.5 |
| C3-C4-O8 | 121.0 |
| C5-C4-O8 | 109.5 |
| C4-C5-C6 | 106.7 |
| C5-C6-C7 | 106.0 |
| C6-C7-O8 | 110.6 |
| C7-O8-C4 | 107.1 |
| C2-C9-C10 | 111.6 |
| C9-C10-C11 | 118.7 |
| C9-C10-C12 | 118.8 |

## CC(=O)O[C@H]1CC[C@@H](S(C)(=O)=O)CC1

| bond | length (Å) |
| --- | --- |
| C1-C2 | 1.499 |
| C2=O3 | 1.204 |
| C2-O4 | 1.347 |
| O4-C5 | 1.445 |
| C5-C6 | 1.520 |
| C6-C7 | 1.527 |
| C7-C8 | 1.525 |
| C8-S9 | 1.787 |
| S9-C10 | 1.769 |
| S9=O11 | 1.436 |
| S9=O12 | 1.436 |
| C8-C13 | 1.529 |
| C13-C14 | 1.526 |
| C14-C5 | 1.517 |
| C1-H15 | 1.084 |
| C1-H16 | 1.087 |
| C1-H17 | 1.088 |
| C5-H18 | 1.088 |
| C6-H19 | 1.093 |
| C6-H20 | 1.089 |
| C7-H21 | 1.091 |
| C7-H22 | 1.090 |
| C8-H23 | 1.095 |
| C10-H24 | 1.088 |
| C10-H25 | 1.085 |
| C10-H26 | 1.087 |
| C13-H27 | 1.089 |
| C13-H28 | 1.091 |
| C14-H29 | 1.093 |
| C14-H30 | 1.090 |

| angle | value (degrees) |
| --- | --- |
| C1-C2-O3 | 125.6 |
| C1-C2-O4 | 110.7 |
| O3-C2-O4 | 123.7 |
| C2-O4-C5 | 116.2 |
| O4-C5-C6 | 109.9 |
| O4-C5-C14 | 106.1 |
| C6-C5-C14 | 111.5 |
| C5-C6-C7 | 111.9 |
| C6-C7-C8 | 110.4 |
| C7-C8-S9 | 112.1 |
| C7-C8-C13 | 111.3 |
| S9-C8-C13 | 107.6 |
| C8-S9-C10 | 104.8 |
| C8-S9-O11 | 108.4 |

## CCOC(=O)Cc1cc(Cl)c2nc[nH]c2c1SC(N)=O

| bond | length (Å) |
| --- | --- |
| C1-C2 | 1.510 |
| C2-O3 | 1.445 |
| O3-C4 | 1.332 |
| C4=O5 | 1.209 |
| C4-C6 | 1.511 |
| C6-C7 | 1.500 |
| C7:C8 | 1.407 |
| C8:C9 | 1.384 |
| C9-Cl10 | 1.718 |
| C9:C11 | 1.395 |
| C11:N12 | 1.381 |
| N12:C13 | 1.306 |
| C13:N14 | 1.369 |
| N14:C15 | 1.369 |
| C15:C16 | 1.396 |
| C16-S17 | 1.765 |
| S17-C18 | 1.813 |
| C18-N19 | 1.353 |
| C18=O20 | 1.207 |
| C16:C7 | 1.395 |
| C15:C11 | 1.403 |
| C1-H21 | 1.088 |
| C1-H22 | 1.089 |
| C1-H23 | 1.088 |
| C2-H24 | 1.086 |
| C2-H25 | 1.087 |
| C6-H26 | 1.090 |
| C6-H27 | 1.090 |
| C8-H28 | 1.081 |
| C13-H29 | 1.077 |
| N14-H30 | 1.005 |
| N19-H31 | 1.007 |
| N19-H32 | 1.011 |

| angle | value (degrees) |
| --- | --- |
| C1-C2-O3 | 110.8 |
| C2-O3-C4 | 116.0 |
| O3-C4-O5 | 124.1 |
| O3-C4-C6 | 110.7 |
| O5-C4-C6 | 125.2 |
| C4-C6-C7 | 112.6 |
| C6-C7-C8 | 118.5 |
| C6-C7-C16 | 121.3 |
| C8-C7-C16 | 120.1 |
| C7-C8-C9 | 122.1 |
| C8-C9-Cl10 | 120.7 |
| C8-C9-C11 | 118.9 |
| Cl10-C9-C11 | 120.4 |
| C9-C11-N12 | 131.1 |